# Geometry (computed, isolated molecules, Å, at the energy minimum)

## CCO[C@@]1(Br)CC[C@@](OCC)(SC)C1, C10H19BrO2S

33
C10H19BrO2S
C -0.2531 -4.2236 2.5330
C 0.5775 -3.3107 1.6671
O -0.1032 -2.0579 1.5978
C 0.5480 -1.0531 0.9376
Br 2.1508 -0.4601 2.0352
C 1.0705 -1.3623 -0.4630
C 1.1647 0.0124 -1.1052
C -0.0890 0.7437 -0.6156
O 0.2057 2.1161 -0.6192
C -0.8276 2.9873 -0.1776
C -0.2294 4.3679 -0.0627
S -1.5500 0.3339 -1.6443
C -1.0634 1.0950 -3.2026
C -0.3802 0.1538 0.7854
H -1.2435 -4.3616 2.1036
H -0.3624 -3.8010 3.5292
H 0.2282 -5.1966 2.6174
H 0.6935 -3.7190 0.6607
H 1.5697 -3.1505 2.0941
H 2.0078 -1.9111 -0.4649
H 0.3014 -1.9576 -0.9631
H 2.0305 0.5523 -0.7213
H 1.2320 -0.0207 -2.1897
H -1.6559 2.9709 -0.8896
H -1.2184 2.6507 0.7866
H 0.5833 4.3742 0.6608
H 0.1638 4.6910 -1.0248
H -0.9892 5.0796 0.2575
H -0.3239 0.4996 -3.7322
H -0.6704 2.0922 -3.0162
H -1.9612 1.1691 -3.8111
H -0.2001 0.8976 1.5558
H -1.4066 -0.2014 0.8815

Rotational constants (GHz): 0.661, 0.294, 0.236

## CC/C=C\CS(=O)(=O)c1nc([N+](=O)[O-])ns1, C7H9N3O4S2

25
C7H9N3O4S2
C -1.2845 0.8615 1.8495
C -1.7959 -0.0222 0.7135
C -1.8555 0.7417 -0.5721
C -1.3921 0.3815 -1.7732
C -0.7230 -0.9157 -2.0906
S 1.0068 -0.6985 -2.4338
O 1.2050 0.4200 -3.3053
O 1.5951 -1.9663 -2.7131
C 1.6134 -0.1391 -0.8565
N 1.4663 -0.7989 0.2624
C 2.0767 -0.0631 1.2148
N 2.0417 -0.5379 2.6078
O 2.8736 -0.0769 3.3658
O 1.1678 -1.3430 2.8789
N 2.6672 1.0692 0.9403
S 2.4640 1.3278 -0.6633
H -1.2045 0.2978 2.7764
H -1.9545 1.7046 2.0164
H -0.3012 1.2714 1.6136
H -2.8014 -0.3704 0.9633
H -1.1659 -0.9059 0.6252
H -2.3323 1.7150 -0.5077
H -1.4923 1.0673 -2.6038
H -1.0996 -1.3632 -3.0131
H -0.7751 -1.6564 -1.2956

Rotational constants (GHz): 0.619, 0.366, 0.291

## CC(=O)C[C@@H]1O[C@@H]1[S@@](C)=O, C6H10O3S

20
C6H10O3S
C 1.3249 -1.0779 -2.0379
C 0.0777 -0.5965 -1.3588
O -0.7459 -1.3541 -0.8882
C -0.0962 0.9038 -1.2749
C -1.1301 1.3036 -0.2607
O -0.8244 2.4489 0.5601
C -0.9474 1.1878 1.1868
S 0.5380 0.5472 1.9895
C -0.2048 -1.0455 2.3724
O 1.5849 0.3012 0.9680
H 1.2621 -2.1443 -2.2297
H 2.1592 -0.8688 -1.3671
H 1.4984 -0.5318 -2.9648
H 0.8608 1.3586 -1.0323
H -0.3945 1.2617 -2.2640
H -2.1599 1.2860 -0.5978
H -1.8142 1.0687 1.8326
H 0.5800 -1.6344 2.8398
H -1.0234 -0.9008 3.0755
H -0.5453 -1.5133 1.4514

Rotational constants (GHz): 1.539, 1.023, 0.824